# Acidities of Cc1ccc(CN(C=O)CC(N)=O)cc1 (computed, gas phase, 298.15 K, ±0.6 kcal/mol)

ion formed,atom,deprotonation enthalpy (kcal/mol)
Cc1ccc(CN(C=O)CC([NH-])=O)cc1,N,351.1
Cc1ccc(CN(C=O)[CH-]C(N)=O)cc1,C,360.6